## Bond lengths and angles (computed, gas phase, atoms numbered as in the SMILES, hydrogens last)

### Cc1ccc(C(=O)O)nn1

bond: length (Å)
C1-C2: 1.496
C2:C3: 1.404
C3:C4: 1.371
C4:C5: 1.395
C5-C6: 1.502
C6=O7: 1.201
C6-O8: 1.332
C5:N9: 1.324
N9:N10: 1.331
N10:C2: 1.333
C1-H11: 1.085
C1-H12: 1.090
C1-H13: 1.090
C3-H14: 1.081
C4-H15: 1.080
O8-H16: 0.974

angle: value (degrees)
C1-C2-C3: 121.3
C1-C2-N10: 116.3
C3-C2-N10: 122.4
C2-C3-C4: 118.3
C3-C4-C5: 116.2
C4-C5-C6: 121.1
C4-C5-N9: 123.5
C6-C5-N9: 115.5
C5-C6-O7: 122.3
C5-C6-O8: 114.2
O7-C6-O8: 123.5
C5-N9-N10: 120.6
N9-N10-C2: 119.1

### Cc1ccc(C(C)(C)C)nn1

bond: length (Å)
C1-C2: 1.497
C2:C3: 1.397
C3:C4: 1.375
C4:C5: 1.399
C5-C6: 1.521
C6-C7: 1.525
C6-C8: 1.531
C6-C9: 1.531
C5:N10: 1.333
N10:N11: 1.331
N11:C2: 1.333
C1-H12: 1.090
C1-H13: 1.086
C1-H14: 1.090
C3-H15: 1.082
C4-H16: 1.079
C7-H17: 1.090
C7-H18: 1.091
C7-H19: 1.091
C8-H20: 1.088
C8-H21: 1.091
C8-H22: 1.091
C9-H23: 1.088
C9-H24: 1.091
C9-H25: 1.091

angle: value (degrees)
C1-C2-C3: 122.0
C1-C2-N11: 116.5
C3-C2-N11: 121.6
C2-C3-C4: 118.2
C3-C4-C5: 117.8
C4-C5-C6: 124.0
C4-C5-N10: 121.2
C6-C5-N10: 114.8
C5-C6-C7: 111.9
C5-C6-C8: 108.6
C5-C6-C9: 108.6
C7-C6-C8: 109.2
C7-C6-C9: 109.2
C8-C6-C9: 109.4

### Cc1ccc(C(N)=O)nn1

bond: length (Å)
C1-C2: 1.496
C2:C3: 1.403
C3:C4: 1.372
C4:C5: 1.396
C5-C6: 1.504
C6-N7: 1.346
C6=O8: 1.218
C5:N9: 1.326
N9:N10: 1.333
N10:C2: 1.333
C1-H11: 1.090
C1-H12: 1.086
C1-H13: 1.089
C3-H14: 1.081
C4-H15: 1.079
N7-H16: 1.002
N7-H17: 1.005

angle: value (degrees)
C1-C2-C3: 121.4
C1-C2-N10: 116.3
C3-C2-N10: 122.3
C2-C3-C4: 118.1
C3-C4-C5: 116.6
C4-C5-C6: 119.5
C4-C5-N9: 123.3
C6-C5-N9: 117.2
C5-C6-N7: 114.4
C5-C6-O8: 120.7
N7-C6-O8: 124.9
C5-N9-N10: 120.2
N9-N10-C2: 119.6

### Cc1ccc(C)nn1

bond: length (Å)
C1-C2: 1.497
C2:C3: 1.403
C3:C4: 1.369
C4:C5: 1.403
C5-C6: 1.497
C5:N7: 1.328
N7:N8: 1.339
N8:C2: 1.328
C1-H9: 1.090
C1-H10: 1.090
C1-H11: 1.086
C3-H12: 1.081
C4-H13: 1.081
C6-H14: 1.086
C6-H15: 1.090
C6-H16: 1.090

angle: value (degrees)
C1-C2-C3: 121.5
C1-C2-N8: 116.6
C3-C2-N8: 121.9
C2-C3-C4: 117.8
C3-C4-C5: 117.8
C4-C5-C6: 121.5
C4-C5-N7: 121.9
C6-C5-N7: 116.6
C5-N7-N8: 120.3
N7-N8-C2: 120.3

### Cc1ccc(Cl)nn1

bond: length (Å)
C1-C2: 1.497
C2:C3: 1.404
C3:C4: 1.370
C4:C5: 1.398
C5-Cl6: 1.725
C5:N7: 1.314
N7:N8: 1.340
N8:C2: 1.329
C1-H9: 1.089
C1-H10: 1.085
C1-H11: 1.090
C3-H12: 1.081
C4-H13: 1.079

angle: value (degrees)
C1-C2-C3: 121.5
C1-C2-N8: 116.5
C3-C2-N8: 122.1
C2-C3-C4: 118.2
C3-C4-C5: 116.0
C4-C5-Cl6: 119.1
C4-C5-N7: 124.6
Cl6-C5-N7: 116.3
C5-N7-N8: 119.0
N7-N8-C2: 120.2

### Cc1ccc(F)nn1

bond: length (Å)
C1-C2: 1.497
C2:C3: 1.407
C3:C4: 1.369
C4:C5: 1.395
C5-F6: 1.330
C5:N7: 1.302
N7:N8: 1.343
N8:C2: 1.327
C1-H9: 1.089
C1-H10: 1.089
C1-H11: 1.085
C3-H12: 1.081
C4-H13: 1.079

angle: value (degrees)
C1-C2-C3: 121.3
C1-C2-N8: 116.5
C3-C2-N8: 122.1
C2-C3-C4: 118.3
C3-C4-C5: 115.2
C4-C5-F6: 118.3
C4-C5-N7: 125.8
F6-C5-N7: 115.8
C5-N7-N8: 118.6
N7-N8-C2: 120.0